Electron affinities of radicals (computed, gas phase, 298.15 K, from a machine-learned potential, ±2 kJ/mol):

radical	anion	electron affinity (kJ/mol)
N#Cc1ccc([O])nc1	N#Cc1ccc([O-])nc1	342
N#Cc1ccc([S])cn1	N#Cc1ccc([S-])cn1	314
N#Cc1ccc([S])nc1	N#Cc1ccc([S-])nc1	317